Reaction energies (calculated, isolated molecules, 298.15 K, machine-learned potential, ±0.7 kcal/mol)

reaction: type, reaction enthalpy (kcal/mol), ΔG (kcal/mol)
CSC1CC(OC(C)=O)CO1 + ClCl ⇌ CSC1(Cl)CC(OC(C)=O)CO1 + Cl: chlorination of a saturated carbon, -30.9, -30.1